**Calculated conformers (isolated molecules, atoms numbered as in the SMILES, hydrogens last, from a machine-learned potential, ±0.1 kcal/mol)**

C[Si](C)(C)c1cnnc(SCc2cccnc2)c1:

conformer,shape,relative energy (kcal/mol)
1,C1-Si2-C5-C6 -61°; N8-C9-S10-C11 -14°; C9-S10-C11-C12 -72°; S10-C11-C12-C13 110°,0.00
2,C1-Si2-C5-C6 10°; N8-C9-S10-C11 11°; C9-S10-C11-C12 74°; S10-C11-C12-C13 -106°,0.24
3,C1-Si2-C5-C6 2°; N8-C9-S10-C11 -14°; C9-S10-C11-C12 -71°; S10-C11-C12-C13 111°,0.27
4,C1-Si2-C5-C6 10°; N8-C9-S10-C11 -13°; C9-S10-C11-C12 -74°; S10-C11-C12-C13 -67°,0.81
5,C1-Si2-C5-C6 180°; N8-C9-S10-C11 -2°; C9-S10-C11-C12 179°; S10-C11-C12-C13 -87°,1.16

N#CCCC(=O)OCOc1ccccc1:

conformer,shape,relative energy (kcal/mol)
1,C2-C3-C4-C5 -180°; C3-C4-C5-O6 -2°; C4-C5-O7-C8 175°; C5-O7-C8-O9 -81°; O7-C8-O9-C10 -75°,0.00
2,C2-C3-C4-C5 -71°; C3-C4-C5-O6 -20°; C4-C5-O7-C8 173°; C5-O7-C8-O9 -84°; O7-C8-O9-C10 -75°,0.50
3,C2-C3-C4-C5 -62°; C3-C4-C5-O6 -50°; C4-C5-O7-C8 -174°; C5-O7-C8-O9 169°; O7-C8-O9-C10 -76°,0.79
4,C2-C3-C4-C5 -180°; C3-C4-C5-O6 -3°; C4-C5-O7-C8 179°; C5-O7-C8-O9 -179°; O7-C8-O9-C10 -77°,1.18
5,C2-C3-C4-C5 64°; C3-C4-C5-O6 -165°; C4-C5-O7-C8 174°; C5-O7-C8-O9 -86°; O7-C8-O9-C10 -72°,1.41

Cc1ccc(/C=C(/Br)C2CC2)cc1:

conformer,shape,relative energy (kcal/mol)
1,C4-C5-C6-C7 43°; C6-C7-C9-C10 -135°,0.00
2,C4-C5-C6-C7 147°; C6-C7-C9-C10 -112°,0.45
3,C4-C5-C6-C7 -36°; C6-C7-C9-C10 -111°,0.47

Cc1ccc(/C=C(\Br)C2CC2)cc1:

conformer,shape,relative energy (kcal/mol)
1,C4-C5-C6-C7 -142°; C6-C7-C9-C10 -144°,0.00
2,C4-C5-C6-C7 37°; C6-C7-C9-C10 -99°,0.53
3,C4-C5-C6-C7 -92°; C6-C7-C9-C10 31°,3.57

CN[C@]12CCC[C@H]1[C@H](C(C)(C)C)CN[C@H]2NCn1nncc1Br:

conformer,shape,relative energy (kcal/mol)
1,C1-N2-C3-C4 161°; C7-C8-C9-C10 -61°; N14-C15-N16-C17 -92°; C15-N16-C17-N18 -62°; N16-C17-N18-N19 100°; N2 on C3 equatorial; C4 on C3 axial; C6 on C7 equatorial; C9 on C8 equatorial; N16 on C15 equatorial; hydrogen bond N16-H···N2 2.29 Å,0.00
2,C1-N2-C3-C4 -61°; C7-C8-C9-C10 173°; N14-C15-N16-C17 -70°; C15-N16-C17-N18 -63°; N16-C17-N18-N19 -68°,0.83
3,C1-N2-C3-C4 159°; C7-C8-C9-C10 169°; N14-C15-N16-C17 -79°; C15-N16-C17-N18 92°; N16-C17-N18-N19 -100°; N2 on C3 equatorial; C4 on C3 axial; C6 on C7 equatorial; C9 on C8 equatorial; N16 on C15 equatorial; hydrogen bond N14-H···N19 2.27 Å; hydrogen bond N16-H···N2 2.25 Å,1.47
4,C1-N2-C3-C4 173°; C7-C8-C9-C10 173°; N14-C15-N16-C17 -70°; C15-N16-C17-N18 166°; N16-C17-N18-N19 99°; N2 on C3 equatorial; C4 on C3 axial; C6 on C7 equatorial; C9 on C8 equatorial; N16 on C15 equatorial,1.76
5,C1-N2-C3-C4 -51°; C7-C8-C9-C10 -68°; N14-C15-N16-C17 -55°; C15-N16-C17-N18 73°; N16-C17-N18-N19 61°,2.56

CN[C@]12CCC[C@H]1[C@@H](C(C)(C)C)CN[C@H]2NCn1nncc1Br:

conformer,shape,relative energy (kcal/mol)
1,C1-N2-C3-C4 166°; C7-C8-C9-C10 -168°; N14-C15-N16-C17 -99°; C15-N16-C17-N18 -62°; N16-C17-N18-N19 101°,0.00
2,C1-N2-C3-C4 169°; C7-C8-C9-C10 -168°; N14-C15-N16-C17 -86°; C15-N16-C17-N18 -60°; N16-C17-N18-N19 -75°,0.75
3,C1-N2-C3-C4 165°; C7-C8-C9-C10 -44°; N14-C15-N16-C17 -135°; C15-N16-C17-N18 58°; N16-C17-N18-N19 -105°,2.66
4,C1-N2-C3-C4 -55°; C7-C8-C9-C10 80°; N14-C15-N16-C17 -75°; C15-N16-C17-N18 176°; N16-C17-N18-N19 -104°; N2 on C3 axial; C4 on C3 equatorial; C6 on C7 axial; C9 on C8 equatorial; N16 on C15 axial,3.31
5,C1-N2-C3-C4 -58°; C7-C8-C9-C10 -161°; N14-C15-N16-C17 -60°; C15-N16-C17-N18 154°; N16-C17-N18-N19 -100°; N2 on C3 axial; C4 on C3 equatorial; C6 on C7 axial; C9 on C8 equatorial; N16 on C15 axial,3.56